## Isomers (calculated, gas phase, 298.15 K)

### C6H7OP (±0.8 kJ/mol)

| isomer | relative enthalpy (kJ/mol) |
| --- | --- |
| P/C=C/c1ccco1 | 0.0 |
| P/C=C\c1ccco1 | 3.3 |

### C12H20N4OS (±1.2 kJ/mol)

| isomer | relative enthalpy (kJ/mol) |
| --- | --- |
| Nc1c[nH]nc1CC[C@]12CCS[C@H]1CNCOC2 | 0.0 |
| Nc1c[nH]nc1CC[C@]12CCS[C@@H]1CNCOC2 | 13.1 |

### C11H13NO3S (±1.1 kJ/mol)

| isomer | relative enthalpy (kJ/mol) |
| --- | --- |
| O/N=C/O[C@H](c1ccccc1)[C@@H]1OCCS1 | 0.0 |
| O/N=C\O[C@H](c1ccccc1)[C@H]1OCCS1 | 1.5 |
| O/N=C/O[C@H](c1ccccc1)[C@H]1OCCS1 | 2.3 |
| O/N=C\O[C@H](c1ccccc1)[C@@H]1OCCS1 | 5.3 |

### C9H11Br (±1.9 kJ/mol)

| isomer | relative enthalpy (kJ/mol) |
| --- | --- |
| C[C@H](Br)Cc1ccccc1 | 0.0 |
| Cc1cccc(CCBr)c1 | 1.6 |
| Cc1ccc(CCBr)cc1 | 1.9 |
| CC[C@H](Br)c1ccccc1 | 5.3 |
| BrCCCc1ccccc1 | 7.8 |
| CC(C)c1cccc(Br)c1 | 8.7 |
| CCCc1cccc(Br)c1 | 12.5 |
| C=CC[C@@H]1C=C[C@@H](Br)C=C1 | 158.0 |
| C=CC/C=C/C=C/C=C\Br | 222.9 |
| Br/C=C/C=C/C=C/C1CC1 | 249.4 |
| C#C[C@H](C=C)C[C@@H](Br)C=C | 304.7 |
| C#CCCC[C@H](Br)CC#C | 346.2 |

### C9H13NS (±0.9 kJ/mol)

| isomer | relative enthalpy (kJ/mol) |
| --- | --- |
| C=C[C@H](CC#N)S/C=C\CC | 0.0 |
| C=C[C@H](CC#N)S/C=C/CC | 0.4 |

### C15H18O2 (±1.1 kJ/mol)

| isomer | relative enthalpy (kJ/mol) |
| --- | --- |
| C=C[C@H](OC/C=C/c1ccc(C)cc1)C(C)=O | 0.0 |
| C=C[C@H](OC/C=C\c1ccc(C)cc1)C(C)=O | 6.4 |